Geometry (computed, isolated molecules, Å, at the energy minimum)

**O=CCO[C@H]1C[C@@](Cl)(NC(=O)[C@@H](Cl)CNO)c2[nH]nnc2N1, C10H14Cl2N6O4**

36
O=CCO[C@H]1C[C@@](Cl)(NC(=O)[C@@H](Cl)CNO)c2[nH]nnc2N1 C10H14Cl2N6O4
C 0.497 1.318 -2.668
H 1.046 -0.666 -2.081
C -0.819 -2.121 3.759
N -1.470 3.497 -0.526
O 3.514 -0.378 -2.613
Cl 1.427 -2.457 2.264
N -2.027 1.704 0.495
H 3.292 2.531 -3.723
H -0.321 1.003 -3.319
H -0.674 -1.082 4.058
H 1.521 0.594 -0.928
H -2.763 -1.913 3.310
H -2.521 1.110 1.143
H 4.769 1.172 -2.340
C -0.733 2.479 -1.021
C 2.798 1.898 -2.982
Cl -1.728 -0.944 -1.717
C -0.886 -1.231 1.390
O -2.010 -0.786 1.580
C -1.068 1.314 -0.377
H -0.025 3.314 -2.695
H 0.791 -1.319 0.271
H -0.214 -2.754 4.403
C -0.356 -2.322 2.312
H -0.742 -3.274 1.949
O -2.401 -3.809 3.557
C 3.765 0.800 -2.619
N 0.221 2.597 -2.026
N -2.260 3.007 0.405
C 0.726 0.254 -1.597
N -2.216 -2.444 3.979
H -2.759 -4.223 4.345
O 1.590 1.452 -3.544
C -0.505 -0.009 -0.724
H 2.632 2.522 -2.097
N -0.087 -0.834 0.378

Rotational constants (GHz): 0.347, 0.154, 0.124

**CC(C)(C)CC(=O)[C@H](O)B(O)O, C7H15BO4**

27
CC(C)(C)CC(=O)[C@H](O)B(O)O C7H15BO4
C 1.085 -1.586 -0.747
O -1.094 -1.907 0.068
H -2.678 -0.046 -0.234
O 2.936 -0.940 0.914
B 2.370 -1.908 0.147
H 0.467 1.660 -1.420
C -0.122 -1.174 0.064
H -3.044 1.682 -0.150
H 0.951 0.484 0.856
H -1.168 2.245 -1.731
H -0.811 0.530 -1.893
C -0.592 1.423 -1.305
H 2.350 -3.680 -0.513
H 1.322 -0.741 -1.407
H -0.927 2.414 1.983
C -0.080 0.134 0.804
H -1.301 3.337 0.525
O 2.881 -3.157 0.100
H 0.359 2.820 0.840
C -2.441 0.882 0.282
H 3.711 -1.263 1.380
H -0.142 -2.946 -1.286
C -0.960 1.231 0.165
O 0.776 -2.736 -1.517
H -2.729 0.766 1.328
H -0.430 -0.049 1.822
C -0.688 2.528 0.925

Rotational constants (GHz): 1.546, 0.540, 0.466

**C=Cc1cc(N)n[nH]1, C5H7N3**

15
C=Cc1cc(N)n[nH]1 C5H7N3
H 0.052 1.694 -1.190
H 0.772 -2.099 -1.297
N -0.632 1.548 0.721
N -0.096 1.065 -0.425
H -1.394 1.547 3.060
H 1.577 -1.179 -3.387
C 1.167 -0.533 -2.628
C 0.142 -0.264 -0.383
C 0.718 -1.032 -1.472
C -0.271 -0.685 0.868
H -0.245 -1.689 1.251
H 1.144 0.526 -2.848
C -0.740 0.484 1.505
N -1.329 0.586 2.763
H -0.865 0.029 3.462

Rotational constants (GHz): 7.324, 1.280, 1.092

**CC(=O)Oc1ccc2ccc(C(C)(C)C)cc2n1, C15H17NO2**

35
CC(=O)Oc1ccc2ccc(C(C)(C)C)cc2n1 C15H17NO2
H 4.975 0.730 -0.990
C 2.883 1.149 -0.639
H 3.901 -0.086 -2.126
C -0.913 -0.906 -1.211
C 3.144 1.565 0.806
H 2.737 2.169 -2.565
H -4.413 -0.926 4.346
H -5.269 -2.246 3.564
H -6.007 -0.626 3.603
C 1.161 -0.026 -2.084
H -2.473 -1.916 -2.323
H 1.818 0.140 -2.927
N -1.340 -0.639 1.170
C -4.413 -0.839 2.223
C 2.883 2.408 -1.513
O -4.844 -0.115 1.370
H -0.304 -1.014 -3.280
H 2.089 3.090 -1.207
C -2.158 -1.564 -1.350
C -5.077 -1.176 3.521
C 0.694 0.206 0.259
H 4.042 -0.680 -0.471
C 1.549 0.431 -0.795
C -2.468 -1.248 0.982
H 0.926 0.526 1.263
H 3.838 2.927 -1.416
H -3.909 -2.229 -0.300
H 2.380 2.253 1.170
C -0.541 -0.458 0.075
H 3.177 0.703 1.472
C -0.028 -0.674 -2.290
C 4.016 0.219 -1.086
O -3.214 -1.479 2.131
H 4.107 2.072 0.867
C -2.948 -1.742 -0.251

Rotational constants (GHz): 1.044, 0.193, 0.174